Interaction energies, computed (gas phase, molecules kept rigid in the shapes that they have in contact, zero with the same shapes far apart, machine-learned potential, ±0.4 kJ/mol)

**C=C[C@@H]1C[C@@H]1Br and c1ccsc1, Br···C**

distance (Å): interaction energy (kJ/mol)
- 3.38: -13
- 3.58: -18
- 3.78: -19
- 3.98: -19
- 4.18: -17
- 4.48: -14
- 4.78: -11
- 5.28: -7
- 5.78: -5
- 6.78: -2
- 7.78: -1
- 9.78: 0

**OC(Cl)Cl and c1cc[nH]c1, Cl···C**

- 3.22: -20
- 3.42: -32
- 3.62: -35
- 3.82: -33
- 4.02: -30
- 4.32: -23
- 4.62: -18
- 5.12: -11
- 5.62: -7
- 6.62: -3
- 7.62: -1
- 9.62: 0

**c1ccsc1 and Clc1ccccc1, S···C**

- 3.25: -8
- 3.45: -14
- 3.65: -16
- 3.85: -15
- 4.05: -13
- 4.35: -10
- 4.65: -8
- 5.15: -4
- 5.65: -2
- 6.65: -1
- 7.65: 0
- 9.65: 0

**Fc1cccs1 and C1CO1, S···O**

- 2.70: -8
- 2.90: -14
- 3.10: -15
- 3.30: -15
- 3.50: -13
- 3.80: -10
- 4.10: -8
- 4.60: -5
- 5.10: -3
- 6.10: -2
- 7.10: -1
- 9.10: 0

**NCOCO and CO, O···H**

- 1.56: -13
- 1.76: -31
- 1.96: -35
- 2.16: -33
- 2.36: -29
- 2.66: -22
- 2.96: -16
- 3.46: -10
- 3.96: -6
- 4.96: -2
- 5.96: -1
- 7.96: 0

**c1ccoc1 and Oc1ccccn1, O···H**

- 1.51: -4
- 1.71: -22
- 1.91: -26
- 2.11: -24
- 2.31: -20
- 2.61: -15
- 2.91: -10
- 3.41: -5
- 3.91: -3
- 4.91: -1
- 5.91: 0
- 7.91: 0